## Electron affinities of radicals (computed, isolated molecules, 298.15 K, ±1.9 kJ/mol)

radical,anion,electron affinity (kJ/mol)
CC([O])(F)C#N,CC([O-])(F)C#N,363
CCC(C)([O])C#N,CCC(C)([O-])C#N,277
CCC([O])(C#N)Cc1ccc(C#N)cc1,CCC([O-])(C#N)Cc1ccc(C#N)cc1,333
CCCC([O])(C#N)CC,CCCC([O-])(C#N)CC,281